Computed isomers (isolated molecules, 298.15 K)

**C5H13NSi (±0.7 kJ/mol)**

{"isomer": "C/N=C/[Si](C)(C)C", "relative_enthalpy_kj_per_mol": 0.0}
{"isomer": "C/N=C\\[Si](C)(C)C", "relative_enthalpy_kj_per_mol": 13.8}

**C11H15FN6O4 (±1.3 kJ/mol)**

{"isomer": "COC(=O)[C@@]1(C(C)=O)N[C@@H]([C@@H](F)n2cnnn2)C[C@@H]1/C=N/O", "relative_enthalpy_kj_per_mol": 0.0}
{"isomer": "COC(=O)[C@@]1(C(C)=O)N[C@H]([C@@H](F)n2cnnn2)C[C@H]1/C=N/O", "relative_enthalpy_kj_per_mol": 7.1}
{"isomer": "COC(=O)[C@@]1(C(C)=O)N[C@@H]([C@@H](F)n2cnnn2)C[C@H]1/C=N/O", "relative_enthalpy_kj_per_mol": 13.5}
{"isomer": "COC(=O)[C@@]1(C(C)=O)N[C@@H]([C@@H](F)n2cnnn2)C[C@H]1/C=N\\O", "relative_enthalpy_kj_per_mol": 20.1}

**C8H9NO (±0.8 kJ/mol)**

{"isomer": "C#C[C@@H]1C(=O)N[C@H]1C1CC1", "relative_enthalpy_kj_per_mol": 0.0}
{"isomer": "C#C[C@@H]1C(=O)N[C@@H]1C1CC1", "relative_enthalpy_kj_per_mol": 0.6}

**C16H13N (±1.1 kJ/mol)**

{"isomer": "N#C/C=C/c1cccc(Cc2ccccc2)c1", "relative_enthalpy_kj_per_mol": 0.0}
{"isomer": "N#C/C=C\\c1cccc(Cc2ccccc2)c1", "relative_enthalpy_kj_per_mol": 1.1}

**C12H14N4O4 (±4 kJ/mol)**

{"isomer": "O=Cc1cc([N+](=O)[O-])ccc1NC(=O)N1CCCNC1", "relative_enthalpy_kj_per_mol": 0.0}
{"isomer": "O=[N+]([O-])c1cc[nH]c1OCOCCCc1ccncn1", "relative_enthalpy_kj_per_mol": 152.8}

**C13H13NO2 (±1.1 kJ/mol)**

{"isomer": "CC(=O)O[C@@H]1CC[C@H]1c1ccc(C#N)cc1", "relative_enthalpy_kj_per_mol": 0.0}
{"isomer": "CC(=O)O[C@@H]1CC[C@@H]1c1ccc(C#N)cc1", "relative_enthalpy_kj_per_mol": 0.5}